Electron affinities of radicals, calculated (gas phase, 298.15 K, from a machine-learned potential, ±0.03 eV):

radical	anion	electron affinity (eV)
O=C(OC1C[N]COC1)N1CCCCC1	O=C(OC1C[N-]COC1)N1CCCCC1	1.520